Enthalpies of isomers, calculated (isolated molecules, 298.15 K, ±0.3 kcal/mol)

**C17H16O4S**

| isomer | ΔH relative to the lowest isomer listed (kcal/mol) |
| --- | --- |
| C#Cc1cc(C=C)cc(OC(=O)[C@H]2CCS[C@@H](C(=O)O)C2)c1 | 1.8 |
| C#Cc1cc(C=C)cc(OC(=O)[C@H]2CCS[C@H](C(=O)O)C2)c1 | 0.0 |

**C6H10N2OS**

| isomer | ΔH relative to the lowest isomer listed (kcal/mol) |
| --- | --- |
| C/N=C(/CCC#N)[S@](C)=O | 0.4 |
| C/N=C(\CCC#N)[S@](C)=O | 0.0 |